Computed heats of reaction (isolated molecules, 298.15 K, from a machine-learned potential, ±4 kJ/mol)

reaction: type, heat of reaction (kJ/mol)
- chloroethane (CCCl) + C[Si](C)(C)C(=NO)C(CF)c1ncncn1 → C[Si](C)(C)C(=NO)C(CF)(CCl)c1ncncn1 + methane (C): reverse of the exchange of groups with methane, -10.4
- C[Si](C)(C)C(NO)C(CF)(CCl)c1ncncn1 → C[Si](C)(C)C(=NO)C(CF)(CCl)c1ncncn1 + hydrogen ([H][H]): reverse of the hydrogenation of the C=N bond, 52.9
- C[Si](C)(C)C(=Nc1ccnc(C(N)=O)c1)c1cccc([N+](=O)[O-])c1 + water (O) → C[Si](C)(C)C(=Nc1ccnc(C(N)=O)c1)c1ccccc1 + nitric acid (O[N+](=O)[O-]): reverse of the nitration of the aromatic ring with nitric acid, 126.1
- C[Si](C)(C)C(Nc1ccnc(C(N)=O)c1)c1ccccc1 → C[Si](C)(C)C(=Nc1ccnc(C(N)=O)c1)c1ccccc1 + hydrogen ([H][H]): reverse of the hydrogenation of the C=N bond, 112.5